**Bond strengths, computed (gas phase, 298.15 K, ±0.02 eV)**

COc1ccc(-c2ccnc(CCl)n2)cc1:

bond: radicals formed; bond dissociation enthalpy (eV)
C-C: COc1cc[c]cc1 + ClCc1n[c]ccn1; 5.059
C-H: COc1ccc(-c2[c]cnc(CCl)n2)cc1 + [H]; 4.908
C-H: COc1[c]cc(-c2ccnc(CCl)n2)cc1 + [H]; 4.883
C-H: COc1c[c]c(-c2ccnc(CCl)n2)cc1 + [H]; 4.837
C-H: COc1ccc(-c2c[c]nc(CCl)n2)cc1 + [H]; 4.649
C-O: C[O] + ClCc1nccc(-c2cc[c]cc2)n1; 4.459
C-C: COc1ccc(-c2ccn[c]n2)cc1 + [CH2]Cl; 4.253
C-H: [CH2]Oc1ccc(-c2ccnc(CCl)n2)cc1 + [H]; 4.249
C-H: COc1ccc(-c2ccnc([CH]Cl)n2)cc1 + [H]; 3.825
C-Cl: [CH2]c1nccc(-c2ccc(OC)cc2)n1 + [Cl]; 3.168
C-O: [CH3] + [O]c1ccc(-c2ccnc(CCl)n2)cc1; 2.820

OCc1cccnc1C1CC1:

C-H: OCc1c[c]cnc1C1CC1 + [H]; 4.920
C-H: OCc1[c]ccnc1C1CC1 + [H]; 4.867
C-C: OCc1[c]nccc1 + [CH]1CC1; 4.737
C-H: OCc1cccnc1C1[CH]C1 + [H]; 4.716
C-H: OCc1cc[c]nc1C1CC1 + [H]; 4.653
O-H: [O]Cc1cccnc1C1CC1 + [H]; 4.535
C-H: OCc1cccnc1[C]1CC1 + [H]; 4.346
C-C: [CH2]O + [c]1cccnc1C1CC1; 4.254
C-H: O[CH]c1cccnc1C1CC1 + [H]; 3.614
C-O: [OH] + [CH2]c1cccnc1C1CC1; 3.529

N#Cc1ccnc(F)n1:

C-F: N#Cc1ccn[c]n1 + [F]; 5.600
C-C: [C]#N + Fc1n[c]ccn1; 5.348
C-H: N#Cc1[c]cnc(F)n1 + [H]; 5.099
C-H: N#Cc1c[c]nc(F)n1 + [H]; 4.726

c1nsc2c1CNCC2:

C-H: [c]1nsc2c1CNCC2 + [H]; 4.771
N-H: c1nsc2c1C[N]CC2 + [H]; 4.153
C-H: [CH]1Cc2sncc2CN1 + [H]; 4.015
C-H: [CH]1CNCc2cnsc21 + [H]; 3.744
C-H: [CH]1NCCc2sncc21 + [H]; 3.508

COCN=CCO:

O-H: COCN=CC[O] + [H]; 4.716
C-H: COCN=[C]CO + [H]; 4.336
C-H: [CH2]OCN=CCO + [H]; 4.168
C-C: [CH]=NCOC + [CH2]O; 3.906
C-O: [CH2]C=NCOC + [OH]; 3.704
C-O: [CH3] + [O]CN=CCO; 3.590
C-H: CO[CH]N=CCO + [H]; 3.550
C-H: COCN=C[CH]O + [H]; 3.431
C-N: [CH2]OC + [N]=CCO; 3.381
C-O: C[O] + [CH2]N=CCO; 3.359

O=Cc1cc(C=O)cc(CO)c1:

C-H: O=Cc1[c]c(C=O)cc(CO)c1 + [H]; 5.027
C-H: O=Cc1[c]c(CO)cc(C=O)c1 + [H]; 4.962
O-H: [O]Cc1cc(C=O)cc(C=O)c1 + [H]; 4.565
C-C: O=Cc1c[c]cc(C=O)c1 + [CH2]O; 4.329
C-C: [CH]=O + O=Cc1c[c]cc(CO)c1; 4.278
C-H: O=[C]c1cc(C=O)cc(CO)c1 + [H]; 3.972
C-H: O=Cc1cc([CH]O)cc(C=O)c1 + [H]; 3.581
C-O: [CH2]c1cc(C=O)cc(C=O)c1 + [OH]; 3.542